**Calculated reaction enthalpies from bond strengths (gas phase, 298.15 K, bond dissociation enthalpies in kJ/mol, ±3 kJ/mol)**

O=[N+]([O-])c1coc(Cc2ccccc2)n1 + C (methane) → CCc1nc([N+](=O)[O-])co1 + c1ccccc1 (benzene)
Broken: C-C in O=[N+]([O-])c1coc(Cc2ccccc2)n1 383.1, C-H in C (methane) 438.0
Formed: C-C in CCc1nc([N+](=O)[O-])co1 332.9, C-H in c1ccccc1 (benzene) 471.0
ΔH = 821.1 - 803.9 = 17.2 kJ/mol